## Calculated proton affinities of CC(=O)NC=CP (gas phase, 298.15 K, from a machine-learned potential, ±1.8 kJ/mol)

ion formed	atom	proton affinity (kJ/mol)
CC(=[OH+])NC=CP	O	880.6
CC(=O)NC=C[PH3+]	P	879.3